Tautomers, calculated (gas phase, 298.15 K, machine-learned potential, ±2 kJ/mol)

| tautomer A | tautomer B | ΔH (A to B) (kJ/mol) | ΔG (A to B) (kJ/mol) |
| --- | --- | --- | --- |
| CS(=O)(=O)C1=CC(=Cc2ccccc2)NC=C1 | CS(=O)(=O)c1ccnc(Cc2ccccc2)c1 | -65.2 | -64.6 |
| CC(=O)N1CCC(=C(C)O)C=C1O | CC(=O)C1CCN(C(C)=O)C(=O)C1 | -83.5 | -86.3 |
| C=C(O)N1CCC(C(C)=O)CC1=O | CC(=O)C1CCN(C(C)=O)C(=O)C1 | -71.0 | -73.0 |
| CC(=O)N1CCC(=C(C)O)CC1=O | CC(=O)C1CCN(C(C)=O)C(=O)C1 | -41.1 | -41.0 |
| C=C(O)C1CCN(C(=C)O)C(=O)C1 | CC(=O)C1CCN(C(C)=O)C(=O)C1 | -114.8 | -119.8 |
| CN(CC1CC1)C(O)=CC(C)(C)C | CN(CC1CC1)C(=O)CC(C)(C)C | -104.0 | -105.3 |
| OC(=CCF)Oc1ccccc1 | O=C(CCF)Oc1ccccc1 | -96.4 | -97.0 |
| C=C(O)C=CC(O)Cc1ccccc1 | CC(=O)C=CC(O)Cc1ccccc1 | -43.2 | -47.9 |
| CN(C)C1NC1=C(O)O | CN(C)C1NC1C(=O)O | -165.9 | -160.9 |
| C=C(O)CC=Cc1cccc(OC(=C)O)c1 | CC(=O)CC=Cc1cccc(OC(C)=O)c1 | -158.0 | -159.8 |
| C=C(O)Oc1cccc(C=CC=C(C)O)c1 | CC(=O)CC=Cc1cccc(OC(C)=O)c1 | -128.1 | -128.5 |
| C=C(O)Oc1cccc(CC=CC(C)=O)c1 | CC(=O)CC=Cc1cccc(OC(C)=O)c1 | -108.5 | -109.1 |
| C=C(O)Oc1cccc(C=CCC(C)=O)c1 | CC(=O)CC=Cc1cccc(OC(C)=O)c1 | -106.4 | -104.2 |
| C=C(O)OCSCN(C)C | CC(=O)OCSCN(C)C | -99.4 | -103.3 |
| C=C(O)NC(C)CCC(C)C | CC(=O)NC(C)CCC(C)C | -107.5 | -111.0 |
| CC(O)=NC(C)CCC(C)C | CC(=O)NC(C)CCC(C)C | -57.0 | -56.6 |
| CC(=O)OC(=O)CC=C(O)C=C(O)O | CC(=O)OC(=O)CCC(=O)CC(=O)O | -110.1 | -114.6 |
| C=C(O)OC(=O)CCC(=O)CC(=O)O | CC(=O)OC(=O)CCC(=O)CC(=O)O | -79.6 | -84.3 |
| C=C(O)OC(=O)CCC(=O)C=C(O)O | CC(=O)OC(=O)CCC(=O)CC(=O)O | -98.4 | -105.1 |
| CC(=O)OC(O)=CCC(=O)C=C(O)O | CC(=O)OC(=O)CCC(=O)CC(=O)O | -84.2 | -91.5 |
| CC(C)CC(O)=CC=O | CC(C)CC(=O)CC=O | 19.9 | 15.0 |
| CC(C)C=C(O)C=CO | CC(C)CC(=O)CC=O | -49.3 | -51.9 |
| CC(C)C=C(O)CC=O | CC(C)CC(=O)CC=O | -37.3 | -37.9 |
| CC(C)CC(=O)C=CO | CC(C)CC(=O)CC=O | 20.1 | 15.2 |
| N=C(O)C1CCC(S)CC1 | NC(=O)C1CCC(S)CC1 | -52.9 | -57.2 |
| NC(O)=C1CCC(S)CC1 | NC(=O)C1CCC(S)CC1 | -100.0 | -102.4 |